Reaction enthalpies from bond strengths, calculated (isolated molecules, 298.15 K, bond dissociation enthalpies in kJ/mol, machine-learned potential, ±1.8 kJ/mol)

C=CCC(=O)Br + methane (C) → C=CCC(C)=O + hydrogen bromide (Br)
Broken: C-Br in C=CCC(=O)Br 290.2, C-H in methane (C) 438.0
Formed: C-C in C=CCC(C)=O 352.2, Br-H in hydrogen bromide (Br) 364.7
ΔH = 728.2 - 716.9 = 11.3 kJ/mol